**Computed effects of one substituent (gas phase, 298.15 K, from a machine-learned potential, ±2 kJ/mol)**

Bond dissociation enthalpy:

substituent: molecule, product, bond dissociation enthalpy (kJ/mol)
dimethylamino: Cc1ccc(N(C)C)cc1, Cc1c[c]c(N(C)C)cc1 + [H], 464
acetyl: CC(=O)c1ccc(C)cc1, CC(=O)c1[c]cc(C)cc1 + [H], 467
ethyl: CCc1ccc(C)cc1, CCc1[c]cc(C)cc1 + [H], 470
methyl: Cc1ccc(C)cc1, Cc1[c]cc(C)cc1 + [H], 470
phenyl: Cc1ccc(-c2ccccc2)cc1, Cc1c[c]c(-c2ccccc2)cc1 + [H], 470
benzyl: Cc1ccc(Cc2ccccc2)cc1, Cc1c[c]c(Cc2ccccc2)cc1 + [H], 470
H: Cc1ccccc1, Cc1c[c]ccc1 + [H], 470
methoxymethyl: COCc1ccc(C)cc1, COCc1[c]cc(C)cc1 + [H], 472
2-furyl: Cc1ccc(-c2ccco2)cc1, Cc1c[c]c(-c2ccco2)cc1 + [H], 475
trifluoromethyl: Cc1ccc(C(F)(F)F)cc1, Cc1c[c]c(C(F)(F)F)cc1 + [H], 477
methylsulfonyl: Cc1ccc(S(C)(=O)=O)cc1, Cc1c[c]c(S(C)(=O)=O)cc1 + [H], 478
formyl: Cc1ccc(C=O)cc1, Cc1c[c]c(C=O)cc1 + [H], 480

ethynyl: C#CCCc1cccc(C(=O)O)c1, C#C[CH2] + [CH2]c1cccc(C(=O)O)c1, 280
formyl: O=CCCc1cccc(C(=O)O)c1, [CH2]C=O + [CH2]c1cccc(C(=O)O)c1, 299
cyano: N#CCCc1cccc(C(=O)O)c1, [CH2]C#N + [CH2]c1cccc(C(=O)O)c1, 299
methoxycarbonyl: COC(=O)CCc1cccc(C(=O)O)c1, [CH2]C(=O)OC + [CH2]c1cccc(C(=O)O)c1, 314
cyclopropyl: O=C(O)c1cccc(CCC2CC2)c1, [CH2]c1cccc(C(=O)O)c1 + [CH2]C1CC1, 315
chloro: O=C(O)c1cccc(CCCl)c1, [CH2]c1cccc(C(=O)O)c1 + [CH2]Cl, 322
ethyl: CCCCc1cccc(C(=O)O)c1, [CH2]CC + [CH2]c1cccc(C(=O)O)c1, 325
tert-butyl: CC(C)(C)CCc1cccc(C(=O)O)c1, [CH2]C(C)(C)C + [CH2]c1cccc(C(=O)O)c1, 325
isopropyl: CC(C)CCc1cccc(C(=O)O)c1, [CH2]C(C)C + [CH2]c1cccc(C(=O)O)c1, 326
benzyl: O=C(O)c1cccc(CCCc2ccccc2)c1, [CH2]c1cccc(C(=O)O)c1 + [CH2]Cc1ccccc1, 332
fluoro: O=C(O)c1cccc(CCF)c1, [CH2]c1cccc(C(=O)O)c1 + [CH2]F, 335
trifluoromethyl: O=C(O)c1cccc(CCC(F)(F)F)c1, [CH2]c1cccc(C(=O)O)c1 + [CH2]C(F)(F)F, 339

Deprotonation enthalpy:

substituent: molecule, product, deprotonation enthalpy (kJ/mol)
nitro: N#CCC[N+](=O)[O-], N#CC[CH-][N+](=O)[O-], 1430
formyl: N#CCCC=O, N#CC[CH-]C=O, 1468
acetyl: CC(=O)CCC#N, CC(=O)[CH-]CC#N, 1480
methylsulfonyl: CS(=O)(=O)CCC#N, CS(=O)(=O)[CH-]CC#N, 1485
carboxy: N#CCCC(=O)O, N#CC[CH-]C(=O)O, 1488
methoxycarbonyl: COC(=O)CCC#N, COC(=O)[CH-]CC#N, 1502
cyano: N#CCCC#N, N#C[CH-]CC#N, 1507
carbamoyl: N#CCCC(N)=O, N#CC[CH-]C(N)=O, 1513
methylsulfinyl: CS(=O)CCC#N, CS(=O)[CH-]CC#N, 1523